Computed electron affinities of radicals (isolated molecules, 298.15 K, ±2 kJ/mol)

radical: anion, electron affinity (kJ/mol)
C=CCC(C[NH])C(=C)C: C=CCC(C[NH-])C(=C)C, 96.9
COC(=O)CS[CH]C=O: COC(=O)CS[CH-]C=O, 200.5
COC(=O)[CH]SCC=O: COC(=O)[CH-]SCC=O, 209.1